Enthalpies of isomers (computed, gas phase, 298.15 K)

**C12H15NO2S (±0.7 kcal/mol)**

isomer	enthalpy above the lowest of these (kcal/mol)
CC(C)c1c[nH]c2cc(S(C)(=O)=O)ccc12	0.0
CC(C)c1cccc2cc(S(C)(=O)=O)[nH]c12	2.6
O=C(CC1CCCC1)c1nsc2c1OCC2	24.6
C=C[C@H](N/C=C\S(C)(=O)=O)c1ccccc1	34.5
C#Cc1cccc(S(=O)(=O)NCC(C)C)c1	44.8
C#CCNS(=O)(=O)c1cccc(C(C)C)c1	48.3
C=C[C@H](O/C=C/[S@](C)=O)c1ccc(N)cc1	52.8
C=C[C@H](N/C=C\Oc1ccccc1)[S@](C)=O	58.9

**C4H10N2O2 (±0.4 kcal/mol)**

isomer	enthalpy above the lowest of these (kcal/mol)
C[C@H](CCN)[N+](=O)[O-]	0.0
C[C@H](CCN)ON=O	2.0
CC[C@H](C)N[N+](=O)[O-]	11.3

**C11H21NSi (±0.2 kcal/mol)**

isomer	enthalpy above the lowest of these (kcal/mol)
C=C[C@H](N/C=C/C(=C)C)[Si](C)(C)C	0.0
C=C[C@H](N/C=C\C(=C)C)[Si](C)(C)C	0.8